Bond dissociation enthalpy by substituent, calculated (gas phase, 298.15 K, from a machine-learned potential, ±2 kJ/mol)

{"substituent": "dimethylamino", "molecule": "CN(C)c1c[nH]c(N(C)C)n1", "product": "CN(C)C1=C[N]C(N(C)C)=N1 + [H]", "bond_dissociation_enthalpy_kj_per_mol": 286}
{"substituent": "methylthio", "molecule": "CSc1c[nH]c(N(C)C)n1", "product": "CSC1=C[N]C(N(C)C)=N1 + [H]", "bond_dissociation_enthalpy_kj_per_mol": 300}
{"substituent": "mercapto", "molecule": "CN(C)c1nc(S)c[nH]1", "product": "CN(C)C1=NC(S)=C[N]1 + [H]", "bond_dissociation_enthalpy_kj_per_mol": 304}
{"substituent": "phenyl", "molecule": "CN(C)c1nc(-c2ccccc2)c[nH]1", "product": "CN(C)C1=NC(c2ccccc2)=C[N]1 + [H]", "bond_dissociation_enthalpy_kj_per_mol": 309}
{"substituent": "acetoxy", "molecule": "CC(=O)Oc1c[nH]c(N(C)C)n1", "product": "CC(=O)OC1=C[N]C(N(C)C)=N1 + [H]", "bond_dissociation_enthalpy_kj_per_mol": 312}
{"substituent": "ethyl", "molecule": "CCc1c[nH]c(N(C)C)n1", "product": "CCC1=C[N]C(N(C)C)=N1 + [H]", "bond_dissociation_enthalpy_kj_per_mol": 316}
{"substituent": "hydroxymethyl", "molecule": "CN(C)c1nc(CO)c[nH]1", "product": "CN(C)C1=NC(CO)=C[N]1 + [H]", "bond_dissociation_enthalpy_kj_per_mol": 317}
{"substituent": "H", "molecule": "CN(C)c1ncc[nH]1", "product": "CN(C)C1=NC=C[N]1 + [H]", "bond_dissociation_enthalpy_kj_per_mol": 319}